Enthalpies of homolysis, calculated (isolated molecules, 298.15 K, some bonds left out, ±0.02 eV)

O=C(CCO)Oc1ccccc1:

bond	radicals formed	enthalpy of homolysis (eV)
C-C	[CH2]C(=O)Oc1ccccc1 + [CH2]O	3.700
C-O	[CH2]CC(=O)Oc1ccccc1 + [OH]	4.176
C-O	O=[C]CCO + [O]c1ccccc1	3.357
C-O	[O]C(=O)CCO + [c]1ccccc1	4.422
C-H	O=C([CH]CO)Oc1ccccc1 + [H]	4.174
C-H	O=C(C[CH]O)Oc1ccccc1 + [H]	4.122
O-H	[O]CCC(=O)Oc1ccccc1 + [H]	4.673
C-H	O=C(CCO)Oc1[c]cccc1 + [H]	4.976
C-H	O=C(CCO)Oc1c[c]ccc1 + [H]	4.901
C-H	O=C(CCO)Oc1cc[c]cc1 + [H]	4.920

CC(C)COCO:

bond	radicals formed	enthalpy of homolysis (eV)
C-C	[CH3] + C[CH]COCO	3.880
C-C	C[CH]C + [CH2]OCO	3.738
C-O	[CH2]C(C)C + [O]CO	3.702
C-O	CC(C)C[O] + [CH2]O	3.862
C-O	[CH2]OCC(C)C + [OH]	4.229
C-H	[CH2]C(C)COCO + [H]	4.418
C-H	C[C](C)COCO + [H]	4.241
C-H	CC(C)[CH]OCO + [H]	4.196
C-H	CC(C)CO[CH]O + [H]	4.169
O-H	CC(C)COC[O] + [H]	4.552

COS(=O)(=O)OCc1ccc(C(F)(F)F)cc1:

bond	radicals formed	enthalpy of homolysis (eV)
C-O	[CH3] + [O]S(=O)(=O)OCc1ccc(C(F)(F)F)cc1	3.878
O-S	C[O] + O=[S](=O)OCc1ccc(C(F)(F)F)cc1	3.692
O-S	CO[S](=O)=O + [O]Cc1ccc(C(F)(F)F)cc1	3.685
C-O	COS([O])(=O)=O + [CH2]c1ccc(C(F)(F)F)cc1	3.316
C-C	[CH2]OS(=O)(=O)OC + FC(F)(F)c1cc[c]cc1	4.523
C-C	COS(=O)(=O)OCc1cc[c]cc1 + F[C](F)F	4.771
C-F	COS(=O)(=O)OCc1ccc([C](F)F)cc1 + [F]	5.186
C-H	[CH2]OS(=O)(=O)OCc1ccc(C(F)(F)F)cc1 + [H]	4.406
C-H	COS(=O)(=O)O[CH]c1ccc(C(F)(F)F)cc1 + [H]	3.819
C-H	COS(=O)(=O)OCc1[c]cc(C(F)(F)F)cc1 + [H]	4.929
C-H	COS(=O)(=O)OCc1c[c]c(C(F)(F)F)cc1 + [H]	4.960